**Computed bond dissociation enthalpies (isolated molecules, 298.15 K, some bonds left out, from a machine-learned potential, ±3 kJ/mol)**

COC(=O)c1nnc(F)c(C(F)(F)[N+](=O)[O-])c1CNC=O

{"bond": "C-O", "radicals_formed": "[CH3] (methyl radical) + [O]C(=O)c1nnc(F)c(C(F)(F)[N+](=O)[O-])c1CNC=O", "bond_dissociation_enthalpy_kj_per_mol": 376.1}
{"bond": "C-O", "radicals_formed": "C[O] (methoxy radical) + O=[C]c1nnc(F)c(C(F)(F)[N+](=O)[O-])c1CNC=O", "bond_dissociation_enthalpy_kj_per_mol": 425.0}
{"bond": "C-C", "radicals_formed": "CO[C]=O + O=CNCc1[c]nnc(F)c1C(F)(F)[N+](=O)[O-]", "bond_dissociation_enthalpy_kj_per_mol": 424.7}
{"bond": "C-F", "radicals_formed": "COC(=O)c1nn[c]c(C(F)(F)[N+](=O)[O-])c1CNC=O + [F] (fluorine atom)", "bond_dissociation_enthalpy_kj_per_mol": 515.3}
{"bond": "C-C", "radicals_formed": "COC(=O)c1nnc(F)[c]c1CNC=O + O=[N+]([O-])[C](F)F", "bond_dissociation_enthalpy_kj_per_mol": 420.7}
{"bond": "C-F", "radicals_formed": "COC(=O)c1nnc(F)c([C](F)[N+](=O)[O-])c1CNC=O + [F] (fluorine atom)", "bond_dissociation_enthalpy_kj_per_mol": 444.1}
{"bond": "C-C", "radicals_formed": "COC(=O)c1[c]c(C(F)(F)[N+](=O)[O-])c(F)nn1 + [CH2]NC=O", "bond_dissociation_enthalpy_kj_per_mol": 405.3}
{"bond": "C-N", "radicals_formed": "[CH2]c1c(C(=O)OC)nnc(F)c1C(F)(F)[N+](=O)[O-] + [NH]C=O", "bond_dissociation_enthalpy_kj_per_mol": 364.6}
{"bond": "C-N", "radicals_formed": "COC(=O)c1nnc(F)c(C(F)(F)[N+](=O)[O-])c1C[NH] + [CH]=O (formyl radical)", "bond_dissociation_enthalpy_kj_per_mol": 411.3}
{"bond": "C-H", "radicals_formed": "[CH2]OC(=O)c1nnc(F)c(C(F)(F)[N+](=O)[O-])c1CNC=O + [H] (hydrogen atom)", "bond_dissociation_enthalpy_kj_per_mol": 418.7}
{"bond": "C-H", "radicals_formed": "COC(=O)c1nnc(F)c(C(F)(F)[N+](=O)[O-])c1[CH]NC=O + [H] (hydrogen atom)", "bond_dissociation_enthalpy_kj_per_mol": 349.0}
{"bond": "N-H", "radicals_formed": "COC(=O)c1nnc(F)c(C(F)(F)[N+](=O)[O-])c1C[N]C=O + [H] (hydrogen atom)", "bond_dissociation_enthalpy_kj_per_mol": 465.7}
{"bond": "C-H", "radicals_formed": "COC(=O)c1nnc(F)c(C(F)(F)[N+](=O)[O-])c1CN[C]=O + [H] (hydrogen atom)", "bond_dissociation_enthalpy_kj_per_mol": 401.3}

COC(=O)c1nnco1

{"bond": "C-O", "radicals_formed": "[CH3] (methyl radical) + [O]C(=O)c1nnco1", "bond_dissociation_enthalpy_kj_per_mol": 380.6}
{"bond": "C-O", "radicals_formed": "C[O] (methoxy radical) + O=[C]c1nnco1", "bond_dissociation_enthalpy_kj_per_mol": 423.9}
{"bond": "C-C", "radicals_formed": "CO[C]=O + [c]1nnco1", "bond_dissociation_enthalpy_kj_per_mol": 459.5}
{"bond": "C-H", "radicals_formed": "[CH2]OC(=O)c1nnco1 + [H] (hydrogen atom)", "bond_dissociation_enthalpy_kj_per_mol": 417.8}
{"bond": "C-H", "radicals_formed": "COC(=O)c1nn[c]o1 + [H] (hydrogen atom)", "bond_dissociation_enthalpy_kj_per_mol": 508.6}

COC(=O)c1nnnc(OC)c1NC(=O)Nc1nscc1Br

{"bond": "C-O", "radicals_formed": "[CH3] (methyl radical) + COc1nnnc(C([O])=O)c1NC(=O)Nc1nscc1Br", "bond_dissociation_enthalpy_kj_per_mol": 376.8}
{"bond": "C-O", "radicals_formed": "C[O] (methoxy radical) + COc1nnnc([C]=O)c1NC(=O)Nc1nscc1Br", "bond_dissociation_enthalpy_kj_per_mol": 423.2}
{"bond": "C-C", "radicals_formed": "CO[C]=O + COc1nnn[c]c1NC(=O)Nc1nscc1Br", "bond_dissociation_enthalpy_kj_per_mol": 411.5}
{"bond": "C-O", "radicals_formed": "COC(=O)c1nnn[c]c1NC(=O)Nc1nscc1Br + C[O] (methoxy radical)", "bond_dissociation_enthalpy_kj_per_mol": 425.4}
{"bond": "C-O", "radicals_formed": "COC(=O)c1nnnc([O])c1NC(=O)Nc1nscc1Br + [CH3] (methyl radical)", "bond_dissociation_enthalpy_kj_per_mol": 309.0}
{"bond": "C-N", "radicals_formed": "COC(=O)c1[c]c(OC)nnn1 + [NH]C(=O)Nc1nscc1Br", "bond_dissociation_enthalpy_kj_per_mol": 477.3}
{"bond": "C-N", "radicals_formed": "COC(=O)c1nnnc(OC)c1[NH] + O=[C]Nc1nscc1Br", "bond_dissociation_enthalpy_kj_per_mol": 377.6}
{"bond": "C-N", "radicals_formed": "COC(=O)c1nnnc(OC)c1N[C]=O + [NH]c1nscc1Br", "bond_dissociation_enthalpy_kj_per_mol": 366.7}
{"bond": "C-N", "radicals_formed": "COC(=O)c1nnnc(OC)c1NC([NH])=O + Brc1[c]nsc1", "bond_dissociation_enthalpy_kj_per_mol": 473.4}
{"bond": "C-Br", "radicals_formed": "COC(=O)c1nnnc(OC)c1NC(=O)Nc1[c]csn1 + [Br] (bromine atom)", "bond_dissociation_enthalpy_kj_per_mol": 354.1}
{"bond": "C-H", "radicals_formed": "[CH2]OC(=O)c1nnnc(OC)c1NC(=O)Nc1nscc1Br + [H] (hydrogen atom)", "bond_dissociation_enthalpy_kj_per_mol": 417.7}
{"bond": "C-H", "radicals_formed": "[CH2]Oc1nnnc(C(=O)OC)c1NC(=O)Nc1nscc1Br + [H] (hydrogen atom)", "bond_dissociation_enthalpy_kj_per_mol": 418.0}
{"bond": "N-H", "radicals_formed": "COC(=O)c1nnnc(OC)c1[N]C(=O)Nc1nscc1Br + [H] (hydrogen atom)", "bond_dissociation_enthalpy_kj_per_mol": 433.4}
{"bond": "N-H", "radicals_formed": "COC(=O)c1nnnc(OC)c1NC(=O)[N]c1nscc1Br + [H] (hydrogen atom)", "bond_dissociation_enthalpy_kj_per_mol": 427.1}
{"bond": "C-H", "radicals_formed": "COC(=O)c1nnnc(OC)c1NC(=O)Nc1ns[c]c1Br + [H] (hydrogen atom)", "bond_dissociation_enthalpy_kj_per_mol": 496.7}

COC(=O)c1nnnc2cc(SC)c(C(F)(F)F)cc12

{"bond": "C-O", "radicals_formed": "[CH3] (methyl radical) + CSc1cc2nnnc(C([O])=O)c2cc1C(F)(F)F", "bond_dissociation_enthalpy_kj_per_mol": 375.0}
{"bond": "C-O", "radicals_formed": "C[O] (methoxy radical) + CSc1cc2nnnc([C]=O)c2cc1C(F)(F)F", "bond_dissociation_enthalpy_kj_per_mol": 420.6}
{"bond": "C-S", "radicals_formed": "COC(=O)c1nnnc2c[c]c(C(F)(F)F)cc12 + C[S]", "bond_dissociation_enthalpy_kj_per_mol": 362.6}
{"bond": "C-S", "radicals_formed": "COC(=O)c1nnnc2cc([S])c(C(F)(F)F)cc12 + [CH3] (methyl radical)", "bond_dissociation_enthalpy_kj_per_mol": 301.8}
{"bond": "C-C", "radicals_formed": "COC(=O)c1nnnc2cc(SC)[c]cc12 + F[C](F)F", "bond_dissociation_enthalpy_kj_per_mol": 443.8}
{"bond": "C-F", "radicals_formed": "COC(=O)c1nnnc2cc(SC)c([C](F)F)cc12 + [F] (fluorine atom)", "bond_dissociation_enthalpy_kj_per_mol": 484.8}
{"bond": "C-H", "radicals_formed": "[CH2]OC(=O)c1nnnc2cc(SC)c(C(F)(F)F)cc12 + [H] (hydrogen atom)", "bond_dissociation_enthalpy_kj_per_mol": 417.0}
{"bond": "C-H", "radicals_formed": "COC(=O)c1nnnc2[c]c(SC)c(C(F)(F)F)cc12 + [H] (hydrogen atom)", "bond_dissociation_enthalpy_kj_per_mol": 480.8}
{"bond": "C-H", "radicals_formed": "[CH2]Sc1cc2nnnc(C(=O)OC)c2cc1C(F)(F)F + [H] (hydrogen atom)", "bond_dissociation_enthalpy_kj_per_mol": 399.2}
{"bond": "C-H", "radicals_formed": "COC(=O)c1nnnc2cc(SC)c(C(F)(F)F)[c]c12 + [H] (hydrogen atom)", "bond_dissociation_enthalpy_kj_per_mol": 478.9}